Bond dissociation enthalpies, computed (gas phase, 298.15 K, ±0.5 kcal/mol):

C=C(C)C1CCC=C1C(C)=O:

{"bond": "C-H", "radicals_formed": "C=C(C)[C]1CCC=C1C(C)=O + [H]", "bond_dissociation_enthalpy_kcal_per_mol": 80.8}
{"bond": "C-H", "radicals_formed": "C=C(C)C1C[CH]C=C1C(C)=O + [H]", "bond_dissociation_enthalpy_kcal_per_mol": 81.2}
{"bond": "C-C", "radicals_formed": "C=[C]C + CC(=O)C1=CCC[CH]1", "bond_dissociation_enthalpy_kcal_per_mol": 84.9}
{"bond": "C-C", "radicals_formed": "C=C(C)C1CCC=C1[C]=O + [CH3]", "bond_dissociation_enthalpy_kcal_per_mol": 84.9}
{"bond": "C-H", "radicals_formed": "[CH2]C(=C)C1CCC=C1C(C)=O + [H]", "bond_dissociation_enthalpy_kcal_per_mol": 88.9}
{"bond": "C-H", "radicals_formed": "[CH2]C(=O)C1=CCCC1C(=C)C + [H]", "bond_dissociation_enthalpy_kcal_per_mol": 96.6}
{"bond": "C-H", "radicals_formed": "C=C(C)C1[CH]CC=C1C(C)=O + [H]", "bond_dissociation_enthalpy_kcal_per_mol": 97.6}
{"bond": "C-C", "radicals_formed": "C=[C]C1CCC=C1C(C)=O + [CH3]", "bond_dissociation_enthalpy_kcal_per_mol": 99.5}
{"bond": "C-C", "radicals_formed": "C=C(C)C1[C]=CCC1 + C[C]=O", "bond_dissociation_enthalpy_kcal_per_mol": 100.9}
{"bond": "C-H", "radicals_formed": "[CH]=C(C)C1CCC=C1C(C)=O + [H]", "bond_dissociation_enthalpy_kcal_per_mol": 112.0}
{"bond": "C-H", "radicals_formed": "C=C(C)C1CC[C]=C1C(C)=O + [H]", "bond_dissociation_enthalpy_kcal_per_mol": 113.1}

COC(=O)c1cc(Cl)cc(OC)c1:

{"bond": "C-O", "radicals_formed": "COC(=O)c1cc([O])cc(Cl)c1 + [CH3]", "bond_dissociation_enthalpy_kcal_per_mol": 67.6}
{"bond": "C-O", "radicals_formed": "[CH3] + COc1cc(Cl)cc(C([O])=O)c1", "bond_dissociation_enthalpy_kcal_per_mol": 88.3}
{"bond": "C-Cl", "radicals_formed": "COC(=O)c1c[c]cc(OC)c1 + [Cl]", "bond_dissociation_enthalpy_kcal_per_mol": 96.6}
{"bond": "C-H", "radicals_formed": "[CH2]Oc1cc(Cl)cc(C(=O)OC)c1 + [H]", "bond_dissociation_enthalpy_kcal_per_mol": 98.5}
{"bond": "C-H", "radicals_formed": "[CH2]OC(=O)c1cc(Cl)cc(OC)c1 + [H]", "bond_dissociation_enthalpy_kcal_per_mol": 99.3}
{"bond": "C-O", "radicals_formed": "C[O] + COc1cc(Cl)cc([C]=O)c1", "bond_dissociation_enthalpy_kcal_per_mol": 101.0}
{"bond": "C-O", "radicals_formed": "COC(=O)c1c[c]cc(Cl)c1 + C[O]", "bond_dissociation_enthalpy_kcal_per_mol": 102.7}
{"bond": "C-C", "radicals_formed": "CO[C]=O + COc1c[c]cc(Cl)c1", "bond_dissociation_enthalpy_kcal_per_mol": 107.7}
{"bond": "C-H", "radicals_formed": "COC(=O)c1[c]c(OC)cc(Cl)c1 + [H]", "bond_dissociation_enthalpy_kcal_per_mol": 114.7}
{"bond": "C-H", "radicals_formed": "COC(=O)c1cc(Cl)[c]c(OC)c1 + [H]", "bond_dissociation_enthalpy_kcal_per_mol": 115.1}
{"bond": "C-H", "radicals_formed": "COC(=O)c1[c]c(Cl)cc(OC)c1 + [H]", "bond_dissociation_enthalpy_kcal_per_mol": 116.4}

C#CCC(O)C(=O)CC1CO1:

{"bond": "C-C", "radicals_formed": "C#C[CH2] + O=C([CH]O)CC1CO1", "bond_dissociation_enthalpy_kcal_per_mol": 60.3}
{"bond": "C-H", "radicals_formed": "C#CC[C](O)C(=O)CC1CO1 + [H]", "bond_dissociation_enthalpy_kcal_per_mol": 81.2}
{"bond": "C-C", "radicals_formed": "C#CC[CH]O + O=[C]CC1CO1", "bond_dissociation_enthalpy_kcal_per_mol": 81.7}
{"bond": "C-C", "radicals_formed": "C#CCC(O)[C]=O + [CH2]C1CO1", "bond_dissociation_enthalpy_kcal_per_mol": 83.6}
{"bond": "C-H", "radicals_formed": "C#C[CH]C(O)C(=O)CC1CO1 + [H]", "bond_dissociation_enthalpy_kcal_per_mol": 89.3}
{"bond": "C-O", "radicals_formed": "C#CC[CH]C(=O)CC1CO1 + [OH]", "bond_dissociation_enthalpy_kcal_per_mol": 89.4}
{"bond": "C-C", "radicals_formed": "C#CCC(O)C([CH2])=O + [CH]1CO1", "bond_dissociation_enthalpy_kcal_per_mol": 89.4}
{"bond": "C-H", "radicals_formed": "C#CCC(O)C(=O)[CH]C1CO1 + [H]", "bond_dissociation_enthalpy_kcal_per_mol": 90.1}
{"bond": "C-H", "radicals_formed": "C#CCC(O)C(=O)C[C]1CO1 + [H]", "bond_dissociation_enthalpy_kcal_per_mol": 102.3}
{"bond": "C-H", "radicals_formed": "C#CCC(O)C(=O)CC1[CH]O1 + [H]", "bond_dissociation_enthalpy_kcal_per_mol": 104.7}
{"bond": "O-H", "radicals_formed": "C#CCC([O])C(=O)CC1CO1 + [H]", "bond_dissociation_enthalpy_kcal_per_mol": 107.6}
{"bond": "C-C", "radicals_formed": "[C]#C + [CH2]C(O)C(=O)CC1CO1", "bond_dissociation_enthalpy_kcal_per_mol": 125.0}
{"bond": "C-H", "radicals_formed": "[C]#CCC(O)C(=O)CC1CO1 + [H]", "bond_dissociation_enthalpy_kcal_per_mol": 133.3}

CC(C)(C)N1CC(C(N)=O)CC1=O:

{"bond": "C-C", "radicals_formed": "[CH3] + C[C](C)N1CC(C(N)=O)CC1=O", "bond_dissociation_enthalpy_kcal_per_mol": 83.4}
{"bond": "C-C", "radicals_formed": "CC(C)(C)N1C[CH]CC1=O + N[C]=O", "bond_dissociation_enthalpy_kcal_per_mol": 85.0}
{"bond": "C-N", "radicals_formed": "C[C](C)C + NC(=O)C1C[N]C(=O)C1", "bond_dissociation_enthalpy_kcal_per_mol": 90.8}
{"bond": "C-H", "radicals_formed": "CC(C)(C)N1C[C](C(N)=O)CC1=O + [H]", "bond_dissociation_enthalpy_kcal_per_mol": 90.9}
{"bond": "C-H", "radicals_formed": "CC(C)(C)N1[CH]C(C(N)=O)CC1=O + [H]", "bond_dissociation_enthalpy_kcal_per_mol": 92.2}
{"bond": "C-H", "radicals_formed": "CC(C)(C)N1CC(C(N)=O)[CH]C1=O + [H]", "bond_dissociation_enthalpy_kcal_per_mol": 95.6}
{"bond": "C-N", "radicals_formed": "CC(C)(C)N1CC([C]=O)CC1=O + [NH2]", "bond_dissociation_enthalpy_kcal_per_mol": 99.4}
{"bond": "C-H", "radicals_formed": "[CH2]C(C)(C)N1CC(C(N)=O)CC1=O + [H]", "bond_dissociation_enthalpy_kcal_per_mol": 103.0}
{"bond": "N-H", "radicals_formed": "CC(C)(C)N1CC(C([NH])=O)CC1=O + [H]", "bond_dissociation_enthalpy_kcal_per_mol": 111.9}

O=C(O)C1COC(S)C1:

{"bond": "C-S", "radicals_formed": "O=C(O)C1C[CH]OC1 + [SH]", "bond_dissociation_enthalpy_kcal_per_mol": 72.0}
{"bond": "S-H", "radicals_formed": "O=C(O)C1COC([S])C1 + [H]", "bond_dissociation_enthalpy_kcal_per_mol": 88.0}
{"bond": "C-C", "radicals_formed": "O=[C]O + SC1C[CH]CO1", "bond_dissociation_enthalpy_kcal_per_mol": 90.1}
{"bond": "C-H", "radicals_formed": "O=C(O)[C]1COC(S)C1 + [H]", "bond_dissociation_enthalpy_kcal_per_mol": 90.8}
{"bond": "C-H", "radicals_formed": "O=C(O)C1CO[C](S)C1 + [H]", "bond_dissociation_enthalpy_kcal_per_mol": 93.3}
{"bond": "C-H", "radicals_formed": "O=C(O)C1[CH]OC(S)C1 + [H]", "bond_dissociation_enthalpy_kcal_per_mol": 95.1}
{"bond": "C-H", "radicals_formed": "O=C(O)C1[CH]C(S)OC1 + [H]", "bond_dissociation_enthalpy_kcal_per_mol": 99.0}
{"bond": "C-O", "radicals_formed": "O=[C]C1COC(S)C1 + [OH]", "bond_dissociation_enthalpy_kcal_per_mol": 109.6}
{"bond": "O-H", "radicals_formed": "[O]C(=O)C1COC(S)C1 + [H]", "bond_dissociation_enthalpy_kcal_per_mol": 109.7}

CSCCC(C)C(N)=O:

{"bond": "C-S", "radicals_formed": "[CH3] + CC(CC[S])C(N)=O", "bond_dissociation_enthalpy_kcal_per_mol": 74.1}
{"bond": "C-S", "radicals_formed": "C[S] + [CH2]CC(C)C(N)=O", "bond_dissociation_enthalpy_kcal_per_mol": 74.9}
{"bond": "C-C", "radicals_formed": "[CH2]CSC + C[CH]C(N)=O", "bond_dissociation_enthalpy_kcal_per_mol": 83.6}
{"bond": "C-C", "radicals_formed": "CSCC[CH]C(N)=O + [CH3]", "bond_dissociation_enthalpy_kcal_per_mol": 84.1}
{"bond": "C-C", "radicals_formed": "[CH2]SC + [CH2]C(C)C(N)=O", "bond_dissociation_enthalpy_kcal_per_mol": 84.3}
{"bond": "C-C", "radicals_formed": "C[CH]CCSC + N[C]=O", "bond_dissociation_enthalpy_kcal_per_mol": 87.8}
{"bond": "C-H", "radicals_formed": "CS[CH]CC(C)C(N)=O + [H]", "bond_dissociation_enthalpy_kcal_per_mol": 93.3}
{"bond": "C-H", "radicals_formed": "[CH2]SCCC(C)C(N)=O + [H]", "bond_dissociation_enthalpy_kcal_per_mol": 93.7}
{"bond": "C-H", "radicals_formed": "CSCC[C](C)C(N)=O + [H]", "bond_dissociation_enthalpy_kcal_per_mol": 93.8}
{"bond": "C-H", "radicals_formed": "CSC[CH]C(C)C(N)=O + [H]", "bond_dissociation_enthalpy_kcal_per_mol": 98.3}
{"bond": "C-N", "radicals_formed": "CSCCC(C)[C]=O + [NH2]", "bond_dissociation_enthalpy_kcal_per_mol": 100.2}
{"bond": "C-H", "radicals_formed": "[CH2]C(CCSC)C(N)=O + [H]", "bond_dissociation_enthalpy_kcal_per_mol": 102.2}
{"bond": "N-H", "radicals_formed": "CSCCC(C)C([NH])=O + [H]", "bond_dissociation_enthalpy_kcal_per_mol": 113.3}

C=CC(C(=O)O)S(C)=O:

{"bond": "C-S", "radicals_formed": "C=C[CH]C(=O)O + C[S]=O", "bond_dissociation_enthalpy_kcal_per_mol": 36.0}
{"bond": "C-S", "radicals_formed": "C=CC([S]=O)C(=O)O + [CH3]", "bond_dissociation_enthalpy_kcal_per_mol": 58.7}
{"bond": "C-C", "radicals_formed": "C=C[CH]S(C)=O + O=[C]O", "bond_dissociation_enthalpy_kcal_per_mol": 78.1}
{"bond": "C-H", "radicals_formed": "C=C[C](C(=O)O)S(C)=O + [H]", "bond_dissociation_enthalpy_kcal_per_mol": 84.1}
{"bond": "C-C", "radicals_formed": "[CH]=C + CS(=O)[CH]C(=O)O", "bond_dissociation_enthalpy_kcal_per_mol": 97.6}
{"bond": "C-H", "radicals_formed": "[CH2]S(=O)C(C=C)C(=O)O + [H]", "bond_dissociation_enthalpy_kcal_per_mol": 102.4}
{"bond": "C-H", "radicals_formed": "C=[C]C(C(=O)O)S(C)=O + [H]", "bond_dissociation_enthalpy_kcal_per_mol": 109.4}
{"bond": "C-H", "radicals_formed": "[CH]=CC(C(=O)O)S(C)=O + [H]", "bond_dissociation_enthalpy_kcal_per_mol": 111.5}
{"bond": "C-O", "radicals_formed": "C=CC([C]=O)S(C)=O + [OH]", "bond_dissociation_enthalpy_kcal_per_mol": 112.4}
{"bond": "O-H", "radicals_formed": "C=CC(C([O])=O)S(C)=O + [H]", "bond_dissociation_enthalpy_kcal_per_mol": 114.1}